Computed molecules in contact (isolated molecules, best geometry found, against the relaxed molecules far apart, machine-learned potential, ±0.4 kJ/mol)

pair	binding energy (kJ/mol)	closest contact
methane, C with ethane, CC	3.3	H···H 2.72 Å
C#C[Si](C)(C)C with fluoromethane, CF	11.1	H···F 2.59 Å
CC#CC#CC with furan, c1ccoc1	12.8	H···C 2.86 Å
dimethyl sulfide, CSC with fluorobenzene, Fc1ccccc1	14.0	H···C 2.88 Å
NC[C@@H]1CCO1 with fluorobenzene, Fc1ccccc1	14.8	H···H 2.64 Å
O=C/C=C/CCl with fluoromethane, CF	16.1	H···F 2.27 Å
C[C@@H](Cl)N(C)C with methanethiol, CS	18.1	H···H 2.52 Å
CCC(=N)OC with dimethyl sulfide, CSC	19.8	H···H 2.37 Å
[SiH3]C[P@@H]CCl with benzene, c1ccccc1	19.8	H···H 2.58 Å
N#C[C@@H](F)CCl with furan, c1ccoc1	22.3	H···O 2.58 Å
CO/C(C)=N/O with dimethyl sulfide, CSC	26.8	H···S 2.32 Å
BCC(=O)O with trimethylamine, CN(C)C	56.1	H···N 1.68 Å